## Calculated geometry (gas phase, Å, at the energy minimum)

35
C11H16BrF2N3O2
O 1.364 -1.585 -2.053
H 3.349 -2.217 -0.174
H 3.333 -0.520 0.329
Br -2.719 1.844 -3.760
H -1.401 -3.580 0.795
C -0.787 2.068 -0.032
H -1.057 -3.109 -0.880
H 0.229 -3.048 0.342
N -1.616 2.250 -1.214
H -2.208 -0.240 -1.519
H 0.282 2.147 -0.247
C 0.124 0.759 3.043
H -1.042 2.857 0.674
H -2.156 0.625 0.768
C 1.691 -1.152 -0.962
C -0.837 -2.898 0.166
N 0.826 -0.606 -0.058
O -1.243 -1.594 0.550
C -0.465 0.725 1.991
H 3.771 -0.967 -1.337
H -0.443 2.518 -2.997
C 0.776 0.742 4.349
C -0.617 -0.522 -0.131
C -1.137 -0.442 -1.570
F 1.163 1.991 4.705
F 1.896 -0.026 4.298
C -1.074 0.724 0.663
H -0.980 -1.390 -2.067
N -0.467 0.598 -2.319
C 3.127 -1.200 -0.495
H -2.049 3.155 -1.283
H 0.088 0.280 -3.094
H 1.216 -0.357 0.837
H 0.134 0.349 5.134
C -1.073 1.821 -2.451
SMILES: CO[C@@]1(NC(C)=O)CN[C@@H](Br)NC[C@@H]1C#CC(F)F

35
C11H16BrF2N3O2
N 0.147 -0.387 -2.843
C -1.794 1.526 3.633
H 0.468 -0.962 -3.605
N -0.686 1.795 -2.529
H 3.328 -0.571 2.879
H -1.083 -2.626 -1.842
H 0.194 -1.465 1.494
H 1.079 -1.825 -1.687
C 2.320 -0.909 2.667
H 0.650 1.504 -0.228
H -2.163 -2.964 -0.478
H -1.751 2.360 -0.887
C -0.858 1.173 1.166
C 0.135 0.942 -3.248
C -0.293 0.956 -0.162
C -1.266 1.456 -1.248
H 1.785 -0.219 -1.517
H -2.037 0.701 -1.383
O 2.592 0.327 0.629
H 0.032 1.039 -4.320
O -1.200 -1.208 -0.329
H -0.409 -3.137 -0.272
H -0.444 2.763 -2.647
Br 2.159 1.790 -3.216
C -1.196 -2.559 -0.760
C 1.943 -0.474 1.274
N 0.798 -1.063 0.793
C 0.035 -0.542 -0.344
F -1.158 0.674 4.483
C -1.310 1.325 2.273
H 2.260 -1.991 2.773
H -1.632 2.540 3.995
F -3.120 1.257 3.719
H 1.632 -0.458 3.382
C 0.846 -0.766 -1.616
SMILES: CO[C@@]1(NC(C)=O)CN[C@H](Br)NC[C@H]1C#CC(F)F

25
C12H11NO
C -0.701 -0.424 -0.001
H 3.794 2.066 0.920
H 0.147 -0.631 3.157
O 0.471 0.270 0.035
C 2.614 0.867 3.055
H -3.044 -1.689 -0.588
H 2.762 -0.166 3.373
H -4.098 -1.803 -2.814
H 0.113 0.605 -2.380
H -1.085 0.387 -4.533
N -2.649 -0.717 -3.786
H 3.551 1.403 3.184
C -2.570 -1.211 -1.433
C -1.003 -0.888 1.246
H 2.526 1.598 -0.347
H -1.867 -1.468 1.518
C 2.867 1.567 0.677
C 2.168 0.929 1.624
C -0.818 0.062 -2.432
C -1.494 -0.064 -3.638
H 1.868 1.310 3.716
C 0.049 -0.452 2.102
C -3.162 -1.276 -2.685
C -1.362 -0.525 -1.289
C 0.922 0.250 1.320
SMILES: C=C(C)c1ccc(-c2ccncc2)o1

50
C16H27F3N2S2
H 2.334 -1.576 0.951
N -0.813 0.404 -0.888
F 1.280 2.423 -1.837
F 2.612 2.933 -0.229
C -2.842 0.227 -2.296
C 1.638 -0.909 1.488
H 2.543 -1.836 4.732
C 2.323 1.275 3.770
C -3.909 -0.824 -2.568
H -2.598 0.810 -3.184
H 1.803 2.507 2.086
H -1.458 -1.438 -3.652
H -3.226 0.916 -1.550
C -0.744 -0.968 -2.975
H 3.216 0.567 1.299
C 0.044 0.104 -3.714
C 2.129 0.538 1.296
H 0.558 1.358 2.519
H -2.351 0.302 0.573
N 0.324 -0.860 0.866
H 0.759 -0.777 3.425
S 3.684 0.087 3.852
H -4.471 -2.641 -1.484
H 1.594 1.008 4.534
H 2.436 0.496 -0.809
H -4.874 -0.360 -2.775
H 0.427 -0.299 -4.651
H 0.886 0.464 -3.131
C 1.492 -1.405 2.917
S -2.230 -2.014 -0.908
H -0.967 1.286 0.999
H 0.783 -0.834 -1.198
C 1.475 2.271 -0.523
H -0.126 -1.761 0.778
C 1.632 0.817 -0.144
C 2.775 -1.482 3.728
H 1.056 -2.408 2.885
H 3.475 -2.188 3.281
C 0.438 -0.164 -0.411
C 1.635 1.478 2.394
C -1.614 1.007 0.178
H -4.454 -1.167 -0.499
H -3.642 -1.439 -3.428
H -2.112 1.905 -0.180
H -0.082 -1.778 -2.666
H -0.574 0.970 -3.949
C -3.966 -1.692 -1.320
C -1.569 -0.466 -1.776
H 2.784 2.207 4.095
F 0.487 2.924 0.095
SMILES: CC[C@@]1(N(C)[C@@H]2N[C@@H]3CCSCC[C@@H]3[C@@H]2C(F)(F)F)CCCS1

50
C16H27F3N2S2
H -1.646 5.141 0.519
C -0.306 -2.426 -0.154
F 1.958 -1.969 1.591
C 0.115 -0.029 0.029
C -0.714 -3.117 -1.451
H 1.045 -1.299 -1.458
C 0.543 2.350 -0.209
H 2.791 2.416 -1.941
H -1.877 -4.731 -2.267
H -0.763 4.481 1.905
H -1.455 0.264 1.306
C 0.787 -1.357 -0.400
C -0.846 4.469 0.819
H 0.572 1.688 2.389
N -0.794 -0.472 1.080
H -0.454 0.274 -0.857
C -2.208 -2.405 1.607
H 1.582 3.431 1.358
H 2.287 3.633 -0.238
H -3.090 -1.822 1.881
C 1.345 3.555 0.304
F 2.515 -2.916 -0.257
H -1.110 -5.115 -0.734
H -0.184 1.680 -2.141
H 0.425 3.298 -2.115
S -1.239 2.790 0.250
H 0.191 -3.458 -1.963
H -1.568 -2.454 2.491
C 1.314 1.138 1.798
H 0.078 -3.172 0.546
H 2.292 1.595 1.930
H 2.171 0.778 -1.956
H 0.960 5.661 0.647
F 3.059 -0.866 0.104
H 1.354 0.130 2.188
C -2.631 -3.821 1.227
S -3.215 -4.043 -0.473
C 0.487 4.805 0.165
C 2.078 -1.755 0.275
N 0.965 1.092 0.383
C 1.963 1.794 -2.281
H 1.959 1.818 -3.370
C 0.626 2.292 -1.745
H -2.167 -1.366 -0.265
C -1.455 -1.649 0.524
C -1.624 -4.326 -1.287
H -3.444 -4.155 1.870
H -1.809 -4.524 1.365
H -1.196 -2.384 -2.104
H 0.329 5.057 -0.883
SMILES: CC[C@@]1(N(C)[C@@H]2N[C@@H]3CCSCC[C@H]3[C@@H]2C(F)(F)F)CCCS1

28
C13H13NO
H 3.316 1.764 0.248
O -0.982 -0.369 0.683
H -0.763 -1.416 3.094
H 1.149 0.823 0.927
C -2.411 0.059 3.207
H 4.980 1.904 -1.492
C -0.689 -0.367 -0.655
C 3.088 1.254 -1.824
H 2.539 0.622 -3.803
C -2.726 -1.256 -0.381
N 4.292 1.839 -2.223
H -3.687 -1.703 -0.563
H -2.171 -1.953 4.125
H -1.765 0.856 2.871
C -1.731 -0.902 -1.347
H -3.732 -1.441 2.249
H -1.792 -1.020 -2.414
H -3.186 0.347 3.900
H 4.686 1.442 -3.059
C 1.018 0.137 -2.378
C 1.450 0.775 -0.110
C -1.808 -1.307 3.341
C 2.238 0.664 -2.764
C -2.223 -0.911 0.832
C 2.675 1.303 -0.492
H 0.382 -0.320 -3.124
C -2.744 -1.010 2.196
C 0.599 0.184 -1.045
SMILES: Nc1ccc(-c2ccc(C3CC3)o2)cc1